Molecules relaxed and distorted, calculated positions (Å). Atoms in the order of the SMILES, hydrogens last

CO[C@@](O)(C[S@@](C)=O)c1ccc(C#N)cc1

3.210 eV higher:
29
positions
C 2.576 -0.980 -0.547
O 1.294 -1.370 -0.273
C 0.292 -0.601 -0.547
O 0.289 -0.239 -1.887
C -1.036 -1.235 -0.254
S -1.018 -2.939 -1.065
C -2.781 -3.213 -0.863
O -0.735 -2.682 -2.500
C 0.400 0.766 0.216
C 0.002 1.944 -0.386
C 0.204 3.164 0.357
C 0.340 3.187 1.722
C 0.465 4.229 2.412
N 0.510 5.261 3.154
C 0.686 1.822 2.290
C 0.727 0.658 1.582
H 2.653 -0.954 -1.706
H 2.868 0.046 -0.153
H 3.218 -1.661 -0.161
H -0.001 -1.048 -2.399
H -1.853 -0.692 -0.622
H -1.122 -1.425 0.812
H -3.135 -3.297 0.241
H -2.987 -4.066 -1.346
H -3.313 -2.441 -1.405
H -0.188 2.015 -1.495
H -0.057 4.153 -0.064
H 1.034 1.916 3.323
H 0.919 -0.241 1.984

Relaxed:
29
positions
C 2.601 -0.986 -0.614
O 1.299 -1.418 -0.237
C 0.266 -0.533 -0.612
O 0.301 -0.211 -1.962
C -1.023 -1.284 -0.254
S -1.027 -2.903 -1.066
C -2.785 -3.200 -0.888
O -0.804 -2.624 -2.519
C 0.335 0.760 0.186
C 0.038 1.985 -0.404
C 0.073 3.150 0.351
C 0.406 3.090 1.704
C 0.448 4.293 2.486
N 0.485 5.263 3.118
C 0.704 1.863 2.301
C 0.665 0.706 1.540
H 2.692 -0.931 -1.697
H 2.832 -0.012 -0.182
H 3.287 -1.730 -0.222
H 0.013 -1.004 -2.452
H -1.883 -0.711 -0.601
H -1.086 -1.457 0.820
H -3.035 -3.258 0.171
H -2.992 -4.152 -1.370
H -3.331 -2.400 -1.382
H -0.208 2.019 -1.454
H -0.150 4.106 -0.102
H 0.966 1.827 3.348
H 0.912 -0.247 1.988

CC(=O)CC(=O)/C=C(/O)C#N

8.154 eV higher:
18
positions
C -2.212 0.462 -1.191
C -1.197 -0.314 -0.591
O -1.532 -1.097 0.101
C 0.226 -0.154 -1.336
C 1.019 -1.020 -0.422
O 1.512 -2.065 -1.056
C 1.488 -0.906 0.912
C 1.314 0.032 1.710
O 1.898 0.095 2.933
C 0.538 1.237 1.379
N -0.131 1.911 1.034
H -1.681 1.717 -1.056
H -2.277 0.635 -2.410
H -3.145 0.316 -0.979
H 0.541 0.806 -1.037
H 0.003 -0.548 -2.250
H 2.240 -1.816 1.127
H 1.546 0.682 3.260

Relaxed:
18
positions
C -2.212 0.658 -1.279
C -1.227 -0.320 -0.708
O -1.524 -1.141 0.129
C 0.193 -0.222 -1.247
C 1.147 -1.177 -0.566
O 1.575 -2.140 -1.173
C 1.590 -0.983 0.827
C 1.294 0.019 1.669
O 1.815 0.022 2.923
C 0.456 1.143 1.358
N -0.199 2.082 1.177
H -1.944 1.660 -0.941
H -2.170 0.653 -2.368
H -3.214 0.414 -0.938
H 0.530 0.814 -1.180
H 0.175 -0.491 -2.304
H 2.239 -1.762 1.203
H 1.477 0.770 3.421

Br/C=C/C=C/C1CC1

Relaxed:
17
positions
Br 4.592 1.858 1.016
C 3.186 0.766 0.413
C 1.919 1.186 0.368
C 0.835 0.342 -0.102
C -0.439 0.757 -0.147
C -1.593 -0.056 -0.581
C -1.530 -1.552 -0.642
C -2.338 -0.890 0.437
H 3.504 -0.220 0.112
H 1.676 2.192 0.689
H 1.092 -0.658 -0.432
H -0.662 1.771 0.171
H -2.226 0.419 -1.320
H -2.059 -2.042 -1.445
H -0.611 -2.035 -0.345
H -1.934 -0.906 1.437
H -3.414 -0.929 0.370

6.455 eV higher:
17
positions
Br 4.490 1.859 1.055
C 3.138 0.754 0.359
C 1.931 1.213 0.385
C 0.939 0.188 -0.045
C -0.394 0.902 -0.284
C -1.639 0.028 -0.676
C -1.510 -1.649 -0.693
C -2.445 -0.974 0.459
H 3.369 -0.094 0.203
H 1.671 2.173 0.733
H 1.085 -0.562 -0.407
H -0.790 1.809 0.245
H -2.223 0.418 -1.331
H -2.022 -1.994 -1.503
H -0.704 -2.066 -0.322
H -1.934 -0.874 1.460
H -3.352 -0.962 0.455

O=C(O)[C@@H](NO)c1ccc(C(F)(F)F)cc1

0.178 eV higher:
24
positions
O 3.121 -1.330 1.011
C 2.451 -0.346 1.167
O 2.109 0.137 2.375
C 1.863 0.515 0.062
N 2.478 0.127 -1.198
O 3.850 0.535 -1.151
C 0.374 0.287 -0.034
C -0.523 1.319 0.226
C -1.891 1.102 0.125
C -2.361 -0.155 -0.241
C -3.841 -0.392 -0.307
F -4.149 -1.433 -1.085
F -4.493 0.674 -0.786
F -4.353 -0.645 0.906
C -1.474 -1.192 -0.503
C -0.107 -0.970 -0.400
H 2.488 -0.462 3.030
H 2.064 1.557 0.324
H 2.084 0.710 -1.928
H 4.268 -0.236 -1.035
H -0.152 2.294 0.510
H -2.588 1.904 0.319
H -1.847 -2.164 -0.789
H 0.594 -1.767 -0.606

Relaxed:
24
positions
O 3.121 -1.330 1.011
C 2.451 -0.346 1.167
O 2.109 0.137 2.375
C 1.863 0.515 0.062
N 2.478 0.127 -1.198
O 3.850 0.535 -1.151
C 0.374 0.287 -0.034
C -0.523 1.319 0.226
C -1.891 1.102 0.125
C -2.361 -0.155 -0.241
C -3.841 -0.392 -0.307
F -4.149 -1.433 -1.085
F -4.493 0.674 -0.786
F -4.353 -0.645 0.906
C -1.474 -1.192 -0.503
C -0.107 -0.970 -0.400
H 2.488 -0.462 3.030
H 2.064 1.557 0.324
H 2.084 0.710 -1.928
H 4.303 -0.304 -1.026
H -0.152 2.294 0.510
H -2.588 1.904 0.319
H -1.847 -2.164 -0.789
H 0.594 -1.767 -0.606

C#CC[C@@H](C=C)C(=O)O

1.284 eV higher:
17
positions
C 1.724 2.302 -1.662
C 0.890 1.445 -1.518
C -0.111 0.406 -1.293
C -0.182 -0.015 0.183
C -1.269 -1.032 0.390
C -2.312 -0.845 1.196
C 1.206 -0.738 0.511
O 1.730 -1.460 -0.058
O 1.558 -0.204 1.790
H 2.459 3.055 -1.805
H -1.094 0.766 -1.598
H 0.127 -0.470 -1.896
H -0.367 0.854 0.812
H -1.166 -1.954 -0.172
H -2.424 0.067 1.766
H -3.077 -1.600 1.304
H 2.379 -0.677 1.976

Relaxed:
17
positions
C 1.724 2.302 -1.662
C 0.890 1.445 -1.518
C -0.111 0.406 -1.293
C -0.182 -0.015 0.183
C -1.269 -1.032 0.390
C -2.312 -0.845 1.196
C 1.135 -0.640 0.590
O 1.730 -1.460 -0.058
O 1.558 -0.204 1.790
H 2.459 3.055 -1.805
H -1.094 0.766 -1.598
H 0.127 -0.470 -1.896
H -0.367 0.854 0.812
H -1.166 -1.954 -0.172
H -2.424 0.067 1.766
H -3.077 -1.600 1.304
H 2.379 -0.677 1.976

OC1=C[C@@H](c2cccs2)C1

Relaxed:
18
positions
O 1.683 2.835 1.653
C 0.806 1.880 1.295
C -0.354 1.811 0.625
C -0.462 0.309 0.836
C -0.450 -0.553 -0.380
C -1.030 -1.779 -0.559
C -0.769 -2.338 -1.841
C 0.007 -1.525 -2.613
S 0.415 -0.076 -1.792
C 0.901 0.421 1.619
H 1.375 3.683 1.324
H -0.987 2.522 0.115
H -1.284 -0.002 1.483
H -1.626 -2.258 0.204
H -1.142 -3.295 -2.173
H 0.348 -1.690 -3.620
H 1.724 -0.113 1.149
H 0.844 0.169 2.677

2.480 eV higher:
18
positions
O 1.669 2.846 1.744
C 0.806 1.940 1.298
C -0.334 1.950 0.626
C -0.442 0.386 0.825
C -0.582 -0.455 -0.315
C -1.098 -1.688 -0.684
C -0.681 -2.367 -1.843
C -0.016 -1.506 -2.538
S 0.382 -0.146 -1.813
C 0.919 0.427 1.637
H 1.317 3.682 1.366
H -1.043 2.529 0.038
H -1.296 0.023 1.320
H -1.598 -2.305 0.228
H -1.062 -3.269 -2.109
H 0.434 -1.777 -3.683
H 1.663 -0.130 1.179
H 0.938 0.055 2.691

O=C(O)C(Cc1ccc(C(F)(F)F)cc1)C(=O)O

0.381 eV higher:
27
positions
O 1.103 -1.381 2.355
C 1.195 -1.993 1.315
O 2.379 -2.309 0.783
C 0.053 -2.484 0.461
C 0.092 -1.811 -0.933
C -0.021 -0.314 -0.844
C -1.268 0.296 -0.700
C -1.368 1.674 -0.566
C -0.218 2.455 -0.577
C -0.324 3.947 -0.481
F -0.411 4.515 -1.693
F -1.404 4.329 0.207
F 0.745 4.484 0.121
C 1.030 1.863 -0.731
C 1.123 0.483 -0.862
C -1.353 -2.338 1.054
O -2.291 -2.783 0.448
O -1.498 -1.709 2.214
H 3.057 -1.963 1.380
H 0.205 -3.554 0.310
H 1.021 -2.091 -1.425
H -0.738 -2.228 -1.499
H -2.164 -0.310 -0.689
H -2.336 2.140 -0.448
H 1.920 2.474 -0.745
H 1.977 0.077 -0.970
H -0.622 -1.415 2.528

Relaxed:
27
positions
O 1.103 -1.381 2.355
C 1.195 -1.993 1.315
O 2.379 -2.309 0.783
C 0.053 -2.484 0.461
C 0.092 -1.811 -0.933
C -0.021 -0.314 -0.844
C -1.268 0.296 -0.700
C -1.368 1.674 -0.566
C -0.218 2.455 -0.577
C -0.324 3.947 -0.481
F -0.411 4.515 -1.693
F -1.404 4.329 0.207
F 0.745 4.484 0.121
C 1.030 1.863 -0.731
C 1.123 0.483 -0.862
C -1.353 -2.338 1.054
O -2.291 -2.783 0.448
O -1.498 -1.709 2.214
H 3.057 -1.963 1.380
H 0.205 -3.554 0.310
H 1.021 -2.091 -1.425
H -0.738 -2.228 -1.499
H -2.164 -0.310 -0.689
H -2.336 2.140 -0.448
H 1.920 2.474 -0.745
H 2.094 0.021 -0.985
H -0.622 -1.415 2.528